# Torsional energies, computed (gas phase, the rest relaxed at each angle, atoms numbered as in the SMILES, hydrogens last, ±0.4 kJ/mol)

## CC(O)(O)F

C1-C2-O3-H9 angle (degrees): energy (kJ/mol)
-150: 2
-120: 4
-90: 1
-60: 0
-30: 5
0: 9
30: 5
60: 0
90: 1
120: 4
150: 2
180: 1

## C=C(c1ccc(C)cc1)C1CC1

C1-C2-C3-C4 angle (degrees): energy (kJ/mol)
-150: 0
-120: 5
-90: 11
-60: 5
-30: 0
0: 3
30: 0
60: 5
90: 11
120: 5
150: 0
180: 3

## C[S@@](=O)C1=NOCC1

C1-S2-C4-N5 angle (degrees): energy (kJ/mol)
-150: 22
-120: 18
-90: 20
-60: 20
-30: 11
0: 2
30: 0
60: 3
90: 3
120: 3
150: 9
180: 21

## CC(C)N

C1-C2-N4-H12 angle (degrees): energy (kJ/mol)
-150: 5
-120: 10
-90: 5
-60: 0
-30: 5
0: 11
30: 5
60: 0
90: 5
120: 10
150: 5
180: 2